A relaxed molecule, computed positions (Å). Atoms in no particular order

atom  x (Å)   y (Å)   z (Å)
C1    1.504   1.395   -0.892
H2    -2.249  0.786   -0.271
H3    0.056   -0.125  2.518
C4    -0.783  1.588   -1.601
N5    0.991   2.429   -3.025
N6    0.683   -3.190  0.136
N7    -3.012  0.564   2.626
C8    -0.789  -1.770  1.454
H9    -1.181  -2.285  2.332
H10   1.888   2.881   -2.967
H11   0.304   3.030   -3.449
H12   -0.073  -3.304  -0.510
C13   -0.689  -0.261  1.734
C14   1.089   0.745   0.263
H15   -1.519  1.918   -2.322
C16   -1.978  0.216   2.246
O17   1.546   -2.047  1.883
H18   -1.472  -1.948  0.624
C19   -0.263  0.508   0.501
C20   0.573   1.826   -1.838
H21   2.558   1.571   -1.060
H22   1.824   0.412   0.983
H23   1.589   -3.548  -0.104
C24   -1.192  0.938   -0.445
C25   0.594   -2.331  1.181

Bonds of each atom but hydrogen, with their lengths:
C1: C14 1.389, C20 1.396, H21 1.082
C4: H15 1.082, C20 1.397, C24 1.388
N5: H10 1.006, H11 1.006, C20 1.395
N6: H12 1.001, H23 1.003, C25 1.356
N7: C16 1.155
C8: H9 1.091, C13 1.538, H18 1.090, C25 1.517
C13: H3 1.090, C8 1.538, C16 1.467, C19 1.514
C14: C1 1.389, C19 1.393, H22 1.081
C16: N7 1.155, C13 1.467
O17: C25 1.216
C19: C13 1.514, C14 1.393, C24 1.394
C20: C1 1.396, C4 1.397, N5 1.395
C24: H2 1.082, C4 1.388, C19 1.394
C25: N6 1.356, C8 1.517, O17 1.216

Double bond: O17=C25
Triple bond: N7#C16
Aromatic bonds: C1:C14, C1:C20, C4:C20, C4:C24, C14:C19, C19:C24

C13 [C@@H]: H3, C8, C19 clockwise seen from C16

SMILES: N#C[C@@H](CC(N)=O)c1ccc(N)cc1

Atoms in the order of the SMILES: N7, C16, C13, C8, C25, N6, O17, C19, C14, C1, C20, N5, C4, C24